Geometry and vibrations of COOCC(=O)NC[N+](=O)[O-], C4H8N2O5, computed (gas phase, Å, at the energy minimum)

Harmonic vibrations (cm^-1): 31, 44, 51, 58, 78, 98, 197, 239, 299, 329, 368, 447, 494, 533, 555, 577, 610, 677, 742, 808, 868, 896, 1019, 1044, 1085, 1105, 1185, 1195, 1218, 1260, 1289, 1312, 1362, 1372, 1408, 1448, 1457, 1466, 1479, 1518, 1562, 1634, 1780, 3035, 3066, 3119, 3123, 3126, 3146, 3194, 3636
Zero-point energy: 89.6 kcal/mol
Entropy at 298.15 K (vibrations below 60 cm^-1 counted as 60): 460.6 J/(mol K)
Rotational constants (GHz): 2.627, 0.501, 0.481

19
COOCC(=O)NC[N+](=O)[O-] C4H8N2O5
H -3.50 0.26 -1.84
H 0.70 -0.52 -2.13
H -3.91 -0.93 -0.57
H 1.76 -0.25 2.32
C -3.14 -0.60 -1.27
O 3.45 1.64 2.39
N 2.69 1.41 1.47
O 1.64 -1.54 0.25
C 1.41 0.67 1.86
H 0.93 1.31 2.60
O 2.85 1.72 0.31
O -1.01 0.20 -1.39
H -2.88 -1.41 -1.95
H -0.04 1.10 0.40
H -0.35 -1.77 -1.43
O -2.04 -0.25 -0.46
C 0.03 -0.75 -1.31
N 0.58 0.40 0.76
C 0.83 -0.69 -0.02